## Computed geometry (gas phase, Å, at the energy minimum)

### C=CCOC(=O)[C@@H](O)NC(C)=O, C7H11NO4

Rotational constants (GHz): 2.352, 0.444, 0.419

23
C=CCOC(=O)[C@@H](O)NC(C)=O C7H11NO4
C -1.4652 -2.1629 -2.2556
C -2.5056 -1.3349 -2.2728
C -2.8651 -0.3888 -1.1724
O -1.9326 -0.4636 -0.0850
C -0.8593 0.3130 -0.1851
O -0.6701 1.1488 -1.0314
C 0.1268 0.0031 0.9308
O 0.6027 -1.2982 0.7040
N 1.1622 0.9964 0.8904
C 2.1869 0.9027 1.7726
C 3.2805 1.9272 1.6482
O 2.2025 0.0256 2.6269
H -0.7870 -2.2100 -1.4146
H -1.2732 -2.8160 -3.0935
H -3.1737 -1.3098 -3.1255
H -3.8266 -0.6493 -0.7348
H -2.9078 0.6354 -1.5404
H -0.3797 0.0533 1.8967
H 1.1971 -1.4750 1.4450
H 1.2044 1.5916 0.0797
H 3.1150 2.6227 0.8296
H 4.2259 1.4101 1.5037
H 3.3420 2.4788 2.5835

### CC(=O)[C@@H](O)C(=O)OCC(=O)O, C6H8O6

Rotational constants (GHz): 1.636, 0.611, 0.539

20
CC(=O)[C@@H](O)C(=O)OCC(=O)O C6H8O6
C -2.1229 -1.1122 0.3179
C -0.9458 -1.4898 1.1574
O -0.5706 -2.6276 1.3254
C -0.1450 -0.3715 1.8463
O 0.9351 -0.9046 2.5333
C 0.2599 0.6497 0.7969
O -0.3804 1.6332 0.5345
O 1.3884 0.2937 0.1637
C 1.7431 1.1478 -0.9057
C 0.8286 0.9360 -2.0901
O -0.0535 0.1263 -2.1558
O 1.1552 1.7779 -3.0822
H -2.7474 -1.9847 0.1552
H -1.7521 -0.7457 -0.6411
H -2.6897 -0.3054 0.7782
H -0.8247 0.1554 2.5221
H 0.9089 -1.8569 2.3541
H 2.7592 0.8856 -1.1865
H 1.7034 2.1941 -0.6103
H 0.5504 1.5986 -3.8131

### CC(=O)[C@@H](O)C(=O)OCC=O, C6H8O5

Rotational constants (GHz): 1.658, 0.862, 0.732

19
CC(=O)[C@@H](O)C(=O)OCC=O C6H8O5
C -0.1988 1.3274 1.9215
C 0.7374 1.5788 0.7840
O 1.9158 1.8180 0.9176
C 0.1845 1.5213 -0.6503
O 1.1961 1.7613 -1.5676
C -0.4962 0.1765 -0.8479
O -1.6690 -0.0163 -0.6642
O 0.3796 -0.7747 -1.2053
C -0.1708 -2.0760 -1.2621
C -0.4210 -2.6437 0.1130
O -0.1914 -2.0531 1.1356
H -0.3398 0.2489 2.0129
H -1.1745 1.7701 1.7319
H 0.2338 1.7136 2.8388
H -0.6091 2.2688 -0.7328
H 2.0081 1.8322 -1.0430
H -1.1084 -2.0881 -1.8201
H 0.5583 -2.6983 -1.7788
H -0.8345 -3.6667 0.1167

### CC(=O)[C@@H](O)C(=O)OC[N+](=O)[O-], C5H7NO6

Rotational constants (GHz): 1.606, 0.636, 0.565

19
CC(=O)[C@@H](O)C(=O)OC[N+](=O)[O-] C5H7NO6
C 0.6515 -1.0251 -2.0365
C 1.2639 -1.2288 -0.6886
O 2.4509 -1.1746 -0.4655
C 0.3374 -1.5360 0.5065
O 1.0815 -1.7128 1.6610
C -0.6796 -0.4170 0.6214
O -1.7485 -0.4072 0.0797
O -0.2068 0.6123 1.3712
C -1.0231 1.7322 1.3821
N -0.8911 2.5064 0.0874
O -1.5488 3.5286 0.0418
O -0.1622 2.0721 -0.7823
H 0.1087 -0.0795 -2.0403
H -0.0675 -1.8133 -2.2536
H 1.4328 -0.9994 -2.7888
H -0.2367 -2.4337 0.2621
H 1.9981 -1.5187 1.4114
H -2.0788 1.4961 1.4669
H -0.6815 2.3985 2.1642

### CC(=O)COC(=O)[C@@H](O)C(C)=O, C7H10O5

Rotational constants (GHz): 1.623, 0.616, 0.543

22
CC(=O)COC(=O)[C@@H](O)C(C)=O C7H10O5
C 2.7359 -0.4829 -2.1169
C 1.3996 -0.3965 -1.4370
O 0.9078 -1.3105 -0.8206
C 0.6888 0.9395 -1.5742
O -0.5043 0.9825 -0.8146
C -0.3040 1.0466 0.5076
O 0.7778 1.1466 1.0258
C -1.6048 0.9237 1.2834
O -2.6689 1.5720 0.6741
C -1.9244 -0.5697 1.4672
C -0.8845 -1.4543 2.0742
O -3.0103 -0.9563 1.0988
H 3.4472 0.1443 -1.5783
H 2.6765 -0.1081 -3.1386
H 3.0837 -1.5105 -2.1138
H 0.3909 1.0826 -2.6114
H 1.3674 1.7417 -1.2832
H -1.3998 1.3423 2.2726
H -3.3147 0.8763 0.4790
H -0.1653 -1.7111 1.2945
H -1.3521 -2.3597 2.4477
H -0.3424 -0.9385 2.8640

### CC(=O)COC(=O)[C@@H](O)C1CC1, C8H12O4

Rotational constants (GHz): 1.772, 0.573, 0.503

24
CC(=O)COC(=O)[C@@H](O)C1CC1 C8H12O4
C -2.2884 2.6652 -1.6307
C -1.6643 1.5229 -0.8786
O -1.2225 1.6213 0.2387
C -1.6235 0.2022 -1.6320
O -0.9123 -0.7905 -0.9121
C 0.4145 -0.6090 -0.8889
O 0.9921 0.2389 -1.5230
C 1.1123 -1.5831 0.0334
O 2.4984 -1.4941 -0.1741
C 0.7209 -1.2646 1.4627
C 1.6778 -1.5771 2.5726
C 1.4121 -0.1478 2.1816
H -1.6202 2.9632 -2.4395
H -3.2342 2.3637 -2.0809
H -2.4424 3.5045 -0.9607
H -1.1848 0.3573 -2.6176
H -2.6376 -0.1764 -1.7476
H 0.7787 -2.5931 -0.2174
H 2.6403 -0.7160 -0.7266
H -0.3330 -1.3949 1.6623
H 2.6354 -1.9857 2.2904
H 1.2644 -1.9402 3.5007
H 0.8140 0.4687 2.8335
H 2.2023 0.3646 1.6539